Bonds broken and formed, computed (gas phase, 298.15 K, bond dissociation enthalpies in kcal/mol, ±0.6 kcal/mol)

CC(=O)COC(=O)c1cccc(CN)c1 + ClCl (chlorine) → NCCl + CC(=O)COC(=O)c1cccc(Cl)c1
Broken: C-C in CC(=O)COC(=O)c1cccc(CN)c1 95.8, Cl-Cl in ClCl (chlorine) 57.8
Formed: C-Cl in NCCl 81.9, C-Cl in CC(=O)COC(=O)c1cccc(Cl)c1 96.7
ΔH = 153.6 - 178.6 = -25.0 kcal/mol